Bond dissociation enthalpy by substituent, calculated (gas phase, 298.15 K, machine-learned potential, ±2 kJ/mol)

substituent,molecule,product,bond dissociation enthalpy (kJ/mol)
ethyl,CCc1cccc(OCC2CC2)c1,CCc1cccc(O[CH]C2CC2)c1 + [H],395
amino,Nc1cccc(OCC2CC2)c1,Nc1cccc(O[CH]C2CC2)c1 + [H],395
H,c1ccc(OCC2CC2)cc1,[CH](Oc1ccccc1)C1CC1 + [H],395
methoxy,COc1cccc(OCC2CC2)c1,COc1cccc(O[CH]C2CC2)c1 + [H],396
vinyl,C=Cc1cccc(OCC2CC2)c1,C=Cc1cccc(O[CH]C2CC2)c1 + [H],396
chloro,Clc1cccc(OCC2CC2)c1,Clc1cccc(O[CH]C2CC2)c1 + [H],397
benzyl,c1ccc(Cc2cccc(OCC3CC3)c2)cc1,[CH](Oc1cccc(Cc2ccccc2)c1)C1CC1 + [H],397
cyclopropyl,c1cc(OCC2CC2)cc(C2CC2)c1,[CH](Oc1cccc(C2CC2)c1)C1CC1 + [H],398
formyl,O=Cc1cccc(OCC2CC2)c1,O=Cc1cccc(O[CH]C2CC2)c1 + [H],398
carboxy,O=C(O)c1cccc(OCC2CC2)c1,O=C(O)c1cccc(O[CH]C2CC2)c1 + [H],399
hydroxymethyl,OCc1cccc(OCC2CC2)c1,OCc1cccc(O[CH]C2CC2)c1 + [H],399
acetamido,CC(=O)Nc1cccc(OCC2CC2)c1,CC(=O)Nc1cccc(O[CH]C2CC2)c1 + [H],400

substituent,molecule,product,bond dissociation enthalpy (kJ/mol)
acetyl,CC(=O)CC(CO)c1ccncc1,[CH2]C(C)=O + OC[CH]c1ccncc1,311
hydroxy,OCC(CO)c1ccncc1,[CH2]O + OC[CH]c1ccncc1,322
nitro,O=[N+]([O-])CC(CO)c1ccncc1,[CH2][N+](=O)[O-] + OC[CH]c1ccncc1,332
chloromethyl,OCC(CCCl)c1ccncc1,OC[CH]c1ccncc1 + [CH2]CCl,333
H,CC(CO)c1ccncc1,[CH3] + OC[CH]c1ccncc1,334
carboxymethyl,O=C(O)CCC(CO)c1ccncc1,[CH2]CC(=O)O + OC[CH]c1ccncc1,336
methylsulfonyl,CS(=O)(=O)CC(CO)c1ccncc1,[CH2]S(C)(=O)=O + OC[CH]c1ccncc1,352

substituent,molecule,product,bond dissociation enthalpy (kJ/mol)
dihydroxyboryl,OB(O)C(Br)COC(F)(F)F,OB(O)[CH]COC(F)(F)F + [Br],276
trifluoromethoxy,FC(F)(F)OCC(Br)OC(F)(F)F,FC(F)(F)O[CH]COC(F)(F)F + [Br],280
trifluoromethyl,FC(F)(F)OCC(Br)C(F)(F)F,FC(F)(F)[CH]COC(F)(F)F + [Br],283
methylsulfonyl,CS(=O)(=O)C(Br)COC(F)(F)F,CS(=O)(=O)[CH]COC(F)(F)F + [Br],285
H,FC(F)(F)OCCBr,[CH2]COC(F)(F)F + [Br],294
fluoromethyl,FCC(Br)COC(F)(F)F,FC[CH]COC(F)(F)F + [Br],296